## Geometry, calculated (isolated molecules, Å, at the energy minimum)

38
C13H15ClN6O2S
N -0.0759 1.8023 3.0717
H 1.7139 -0.0041 -3.2723
C -0.9561 2.0603 1.9394
Cl -2.5668 -0.6041 1.6778
H -1.0668 -2.9047 -0.6481
H -1.4522 -2.8706 -3.1344
C -1.1708 -0.7428 -0.5800
N -1.5977 0.3497 -2.6821
C -1.3837 0.3853 -1.3767
C -1.3445 1.6354 -0.5452
N -1.6088 -0.8471 -3.2816
C -0.6025 0.8901 4.0808
N 2.0971 -3.0731 -1.9266
C 2.1468 -2.6538 -0.6610
C -1.4249 -1.9537 -2.5618
N 2.0621 -1.3969 -0.2300
H -2.3629 1.9281 -0.2774
H 2.2655 -3.4162 0.0972
O 1.3078 1.9486 -1.7373
H -0.2438 -0.8986 1.3958
H 0.0638 0.8971 4.9402
C 1.9190 -0.4777 -1.1813
C -0.6131 1.1821 0.7289
H -0.6353 -0.1256 3.6933
S 1.8501 1.2223 -0.6369
H -1.6124 1.1528 4.4121
H 1.3036 1.2163 1.5166
O 3.1336 1.5271 -0.1010
N 0.8433 1.2691 0.6135
C -0.9903 -0.3318 0.8472
C -1.2051 -1.9751 -1.1823
C 1.8545 -0.7750 -2.5309
H -2.0124 1.9324 2.1905
H -0.8070 3.0893 1.6124
C 1.9515 -2.1239 -2.8522
H 0.1731 2.6766 3.5071
H 1.9013 -2.4545 -3.8812
H -0.8540 2.4644 -1.0442

Structure: CNC[C@]1(NS(=O)(=O)c2ccncn2)Cc2nnccc2[C@@H]1Cl

47
C14H23F3N2O3S2
C -0.5555 1.5620 -1.6896
C -0.6082 0.6027 0.6203
C -1.5157 -0.5953 0.2349
H 0.6891 0.3688 -5.4137
O 1.1218 2.8952 0.8041
H 2.5582 0.2260 3.1802
H 2.8801 -1.5070 3.0763
S -1.9674 2.3710 -0.8676
H -3.1616 -2.6930 0.2837
H -0.5149 0.0275 2.6958
C -3.4470 -1.8508 0.9271
C -1.5542 1.7921 0.8116
C 1.0261 -3.2102 2.0233
H -2.2278 -0.2428 -0.5130
H 1.9053 0.1010 -1.7609
O 0.0707 0.2377 -3.5060
H -2.4690 1.4676 1.3034
C 0.3427 1.0157 -0.5378
H -3.9688 -2.2445 1.7968
H 3.2618 2.0403 -0.8605
H -0.0178 2.3187 -2.2577
F 1.0452 -3.4033 3.3490
S 2.3902 -0.5506 0.4304
C 1.2559 -0.1481 -0.9264
H -0.3064 1.7480 -4.8782
H 2.1297 2.2506 -2.1978
H -1.0876 2.5974 1.3676
H -1.7281 -1.6194 1.9584
C 0.1804 0.3116 1.9037
N -1.0513 0.6354 -2.7009
H -1.0759 0.1854 -5.2324
C 2.0958 -0.7538 3.0933
N -2.3136 -1.0467 1.3658
H 0.6773 1.2260 2.2166
F 0.2486 -4.1501 1.4992
C -0.1824 0.6651 -4.8348
C 1.2574 2.2166 -0.1878
C 2.3540 2.5539 -1.1781
O 0.5029 -2.0236 1.6855
H 1.4572 -0.9238 3.9581
H -0.9437 -1.4183 -0.2040
H 0.6961 -1.0307 -1.2206
C 1.2548 -0.7747 1.8261
F 2.2679 -3.4045 1.5877
H -4.1421 -1.2218 0.3721
H 2.5333 3.6244 -1.1330
H -1.3632 -0.2276 -2.2701

Structure: CNC[C@]12CS[C@H](NOC)[C@]1(C(C)=O)CS[C@](C)(OC(F)(F)F)C2

47
C14H23F3N2O3S2
O 1.2387 2.5965 0.1133
H -0.7074 1.9464 -1.5264
H 1.6230 1.3003 2.9391
C -0.9712 0.9364 -1.2233
C 0.8262 0.2470 0.4646
H -1.4984 0.4719 -2.0575
H 1.3360 0.2256 -2.9132
C -0.9983 -2.8349 -2.9383
C 2.1564 -2.9664 2.7752
H -0.4778 -3.7017 -2.5121
H 2.8263 -3.7475 2.4096
F -1.4338 4.3847 1.0622
C -0.0699 -0.5396 1.4197
C -1.9581 1.0617 -0.0458
C 0.0074 -1.3744 -1.3095
H 3.3277 -2.0077 0.5232
H 2.2253 -2.9104 3.8585
H 0.5635 -1.6016 -3.2485
H -1.9859 -2.7801 -2.4811
H -3.5950 0.1071 -1.0198
C -2.1083 3.4786 0.3720
H -0.0247 1.9111 2.7689
H -3.5538 1.8556 -1.2610
C 0.3044 0.1107 -0.9895
S 2.9736 -0.0708 -1.1828
H 0.0946 -1.6011 1.2545
C -3.3997 1.0603 -0.5343
H -1.1289 -3.0001 -4.0058
C 0.9940 2.0040 2.3930
N -0.2997 -1.5736 -2.7223
H 1.1348 -3.2023 2.4755
C 1.4404 0.5923 -1.8953
C 2.2959 -0.2887 0.4894
F -3.4088 3.6496 0.6482
H 1.3433 3.0198 2.5485
H 2.8973 0.2976 1.1891
S -1.8603 -0.2681 1.1742
H 0.8336 -2.0063 -0.9720
H 1.5011 1.6739 -1.9054
O 2.5462 -1.6940 2.2958
H 0.1616 -0.3228 2.4570
H -4.0944 1.1920 0.2921
F -1.9624 3.7522 -0.9300
N 2.4167 -1.6992 0.8592
C 1.0062 1.7186 0.9125
O -1.6568 2.2722 0.7321
H -0.8804 -1.6745 -0.7533

Structure: CNC[C@]12CS[C@H](NOC)[C@]1(C(C)=O)CS[C@@](C)(OC(F)(F)F)C2

47
C14H23F3N2O3S2
H -2.2002 -2.5072 1.5270
C -0.3413 -1.8369 0.9931
H -0.8896 2.1901 1.3015
C 0.5195 0.2173 2.4929
C 1.5066 2.7778 -2.4581
H -3.1765 -1.5210 -0.2864
H -0.2211 0.7716 3.0597
H -1.4001 -1.0233 -1.5448
H -1.6866 -4.7910 -1.4960
H -0.3049 -4.6893 -0.3750
O 1.1943 2.7359 -1.1586
H 1.7753 0.5563 -0.7110
C -1.3834 -4.5664 -0.4761
C 0.0341 1.9879 0.7658
H 2.4569 1.0784 0.8034
F 1.6706 1.5606 -2.9924
O -2.2720 0.5186 1.9814
H 3.6941 -0.8205 -1.1761
S -1.1033 1.2843 -1.7052
C -0.9405 3.7598 -0.7042
N -1.3612 -2.8658 1.0799
H -0.3620 4.5152 -0.1739
C -0.6872 -0.4263 0.4239
H 0.8069 2.6334 1.1908
H -1.8986 3.6252 -0.2082
H 0.3201 -0.6748 -1.4764
H -3.4593 0.1703 -0.6850
H -4.1721 -0.4958 0.7908
C -0.6532 -0.3704 -1.0985
C -0.1647 2.4489 -0.6819
N 2.3979 -1.0125 0.4482
H -1.1140 4.1000 -1.7216
S 0.2082 -1.5643 2.7111
C 0.4172 0.5164 0.9877
H 4.3988 -0.2583 0.3435
O -1.7601 -3.2168 -0.2498
H 4.1945 -1.9961 0.0395
C 3.7438 -1.0167 -0.1050
H 2.4252 -1.3132 1.4152
F 0.6134 3.4186 -3.2149
H 0.4795 -2.2449 0.4090
F 2.6678 3.4121 -2.5703
C 1.8095 0.3119 0.3469
H 1.5179 0.4510 2.8634
H -1.8913 -5.2305 0.2218
C -3.3044 -0.5279 0.1375
C -2.1044 -0.0717 0.9355

Structure: CNC[C@]12CS[C@@H](NOC)[C@]1(C(C)=O)CS[C@](C)(OC(F)(F)F)C2